Binding of pairs of molecules, computed (isolated molecules, best geometry found, against the relaxed molecules far apart, ±0.4 kJ/mol)

pair                                        binding energy (kJ/mol)
FC(F)CCBr with hydrogen bromide, Br         14.6
CO/C=C/[SiH3] with formamide, NC=O          26.7
N#C[C@@H](O)CF with ethanol, CCO            39.5
OCO[SiH3] with methylamine, CN              41.7
C[S@@](=O)/C=C/Br with acetamide, CC(N)=O   49.6
acetate, CC(=O)[O-] with phenol, Oc1ccccc1  117.6